**Computed molecules in contact (isolated molecules, best geometry found, against the relaxed molecules far apart, from a machine-learned potential, ±0.4 kJ/mol)**

pair: energy gained on contact (kJ/mol)
CSCN=C=N with ammonia (N): 19